Calculated conformers (gas phase, atoms numbered as in the SMILES, hydrogens last, ±0.1 kcal/mol):

**C1CC[C@@H]2C[C@H](NCC3CCC3)C[C@H]2NC1**

conformer: shape, relative energy (kcal/mol)
1: C5-C6-N7-C8 71°; C6-N7-C8-C9 174°; N7-C8-C9-C10 -70°, 0.00
2: C5-C6-N7-C8 71°; C6-N7-C8-C9 -179°; N7-C8-C9-C10 73°, 0.50
3: C5-C6-N7-C8 175°; C6-N7-C8-C9 178°; N7-C8-C9-C10 -172°, 0.59
4: C5-C6-N7-C8 72°; C6-N7-C8-C9 173°; N7-C8-C9-C10 -173°, 1.06
5: C5-C6-N7-C8 178°; C6-N7-C8-C9 -175°; N7-C8-C9-C10 54°, 1.08

**C1CC[C@@H]2C[C@@H](OC3CC3)CC[C@@H]2C1**

1: C5-C6-O7-C8 -174°; C6-O7-C8-C9 147°, 0.00
2: C5-C6-O7-C8 -72°; C6-O7-C8-C9 170°, 0.53
3: C5-C6-O7-C8 -67°; C6-O7-C8-C9 -147°, 0.61
4: C5-C6-O7-C8 62°; C6-O7-C8-C9 163°, 2.34

**C1CC[C@@H]2C[C@@H](OC3CC3)CC[C@H]2C1**

1: C5-C6-O7-C8 -163°; C6-O7-C8-C9 147°, 0.00
2: C5-C6-O7-C8 -68°; C6-O7-C8-C9 -76°, 0.28
3: C5-C6-O7-C8 -71°; C6-O7-C8-C9 166°, 0.51
4: C5-C6-O7-C8 -163°; C6-O7-C8-C9 -95°, 0.52
5: C5-C6-O7-C8 -165°; C6-O7-C8-C9 -95°, 0.60

**C1CC[C@@H]2C[C@H](OC3CC3)CC[C@@H]2C1**

1: C5-C6-O7-C8 158°; C6-O7-C8-C9 -151°, 0.00
2: C5-C6-O7-C8 77°; C6-O7-C8-C9 150°, 0.58
3: C5-C6-O7-C8 71°; C6-O7-C8-C9 -163°, 0.64
4: C5-C6-O7-C8 68°; C6-O7-C8-C9 148°, 0.70
5: C5-C6-O7-C8 73°; C6-O7-C8-C9 -93°, 1.22

**C1CC[C@@H]2C[C@H](OC3CC3)CC[C@H]2C1**

1: C5-C6-O7-C8 71°; C6-O7-C8-C9 146°; C5 on C4 equatorial; C12 on C13 equatorial; C3 on C4 equatorial; O7 on C6 equatorial; C14 on C13 equatorial, 0.00
2: C5-C6-O7-C8 -60°; C6-O7-C8-C9 93°; C5 on C4 equatorial; C12 on C13 equatorial; C3 on C4 equatorial; O7 on C6 equatorial; C14 on C13 equatorial, 2.21
3: C5-C6-O7-C8 -63°; C6-O7-C8-C9 -161°; C5 on C4 equatorial; C12 on C13 equatorial; C3 on C4 equatorial; O7 on C6 equatorial; C14 on C13 equatorial, 2.24

**C1CC[C@@H]2C[C@@H](SC[C@@H]3CN3)CC[C@@H]2C1**

1: C5-C6-S7-C8 -64°; C6-S7-C8-C9 -64°; S7-C8-C9-C10 159°; C5 on C4 equatorial; C13 on C14 axial; C3 on C4 axial; S7 on C6 equatorial; C15 on C14 equatorial, 0.00
2: C5-C6-S7-C8 -70°; C6-S7-C8-C9 -61°; S7-C8-C9-C10 159°; C5 on C4 equatorial; C13 on C14 axial; C3 on C4 axial; S7 on C6 equatorial; C15 on C14 equatorial, 0.86
3: C5-C6-S7-C8 -66°; C6-S7-C8-C9 -167°; S7-C8-C9-C10 -84°; C5 on C4 equatorial; C13 on C14 axial; C3 on C4 axial; S7 on C6 equatorial; C15 on C14 equatorial, 1.57
4: C5-C6-S7-C8 -175°; C6-S7-C8-C9 -101°; S7-C8-C9-C10 -89°; C5 on C4 equatorial; C13 on C14 axial; C3 on C4 axial; S7 on C6 equatorial; C15 on C14 equatorial, 1.89
5: C5-C6-S7-C8 -168°; C6-S7-C8-C9 75°; S7-C8-C9-C10 152°; C5 on C4 equatorial; C13 on C14 axial; C3 on C4 axial; S7 on C6 equatorial; C15 on C14 equatorial, 2.06